## Bond dissociation enthalpies of Cc1ncccc1NO (computed, gas phase, 298.15 K, ±2 kJ/mol)

{"bond": "N-O", "radicals_formed": "Cc1ncccc1[NH] + hydroxyl radical, [OH]", "bond_dissociation_enthalpy_kj_per_mol": 208}
{"bond": "O-H", "radicals_formed": "Cc1ncccc1N[O] + hydrogen atom, [H]", "bond_dissociation_enthalpy_kj_per_mol": 302}
{"bond": "N-H", "radicals_formed": "Cc1ncccc1[N]O + hydrogen atom, [H]", "bond_dissociation_enthalpy_kj_per_mol": 311}
{"bond": "C-N", "radicals_formed": "Cc1[c]cccn1 + [NH]O", "bond_dissociation_enthalpy_kj_per_mol": 354}
{"bond": "C-H", "radicals_formed": "[CH2]c1ncccc1NO + hydrogen atom, [H]", "bond_dissociation_enthalpy_kj_per_mol": 379}
{"bond": "C-C", "radicals_formed": "methyl radical, [CH3] + ONc1[c]nccc1", "bond_dissociation_enthalpy_kj_per_mol": 416}
{"bond": "C-H", "radicals_formed": "Cc1n[c]ccc1NO + hydrogen atom, [H]", "bond_dissociation_enthalpy_kj_per_mol": 453}
{"bond": "C-H", "radicals_formed": "Cc1nc[c]cc1NO + hydrogen atom, [H]", "bond_dissociation_enthalpy_kj_per_mol": 474}
{"bond": "C-H", "radicals_formed": "Cc1ncc[c]c1NO + hydrogen atom, [H]", "bond_dissociation_enthalpy_kj_per_mol": 476}